Conformers (computed, gas phase, atoms numbered as in the SMILES, hydrogens last, ±0.004 eV)

CN(C)/C=C/C=C/C=C/O:

conformer: shape, ΔE (eV)
1: C1-N2-C4-C5 -9°; C4-C5-C6-C7 180°; C6-C7-C8-C9 -180°; C8-C9-O10-H23 0°, 0.000
2: C1-N2-C4-C5 147°; C4-C5-C6-C7 -179°; C6-C7-C8-C9 -180°; C8-C9-O10-H23 -178°, 0.047
3: C1-N2-C4-C5 -148°; C4-C5-C6-C7 178°; C6-C7-C8-C9 -35°; C8-C9-O10-H23 -3°, 0.127
4: C1-N2-C4-C5 -11°; C4-C5-C6-C7 -30°; C6-C7-C8-C9 -180°; C8-C9-O10-H23 0°, 0.153
5: C1-N2-C4-C5 -7°; C4-C5-C6-C7 29°; C6-C7-C8-C9 -180°; C8-C9-O10-H23 -179°, 0.166

CN(C)/C=C/C=C/C=C\O:

1: C1-N2-C4-C5 -149°; C4-C5-C6-C7 179°; C6-C7-C8-C9 178°; C8-C9-O10-H23 -1°, 0.000
2: C1-N2-C4-C5 148°; C4-C5-C6-C7 -180°; C6-C7-C8-C9 180°; C8-C9-O10-H23 180°, 0.031
3: C1-N2-C4-C5 -9°; C4-C5-C6-C7 -179°; C6-C7-C8-C9 40°; C8-C9-O10-H23 6°, 0.049
4: C1-N2-C4-C5 9°; C4-C5-C6-C7 -177°; C6-C7-C8-C9 42°; C8-C9-O10-H23 5°, 0.050
5: C1-N2-C4-C5 146°; C4-C5-C6-C7 -27°; C6-C7-C8-C9 180°; C8-C9-O10-H23 -179°, 0.150

CN(C)/C=C/C=C\C=C\O:

1: C1-N2-C4-C5 -9°; C4-C5-C6-C7 180°; C6-C7-C8-C9 179°; C8-C9-O10-H23 0°, 0.000
2: C1-N2-C4-C5 -148°; C4-C5-C6-C7 179°; C6-C7-C8-C9 180°; C8-C9-O10-H23 -179°, 0.042
3: C1-N2-C4-C5 -9°; C4-C5-C6-C7 -177°; C6-C7-C8-C9 40°; C8-C9-O10-H23 2°, 0.121
4: C1-N2-C4-C5 145°; C4-C5-C6-C7 -41°; C6-C7-C8-C9 176°; C8-C9-O10-H23 -1°, 0.124
5: C1-N2-C4-C5 -148°; C4-C5-C6-C7 176°; C6-C7-C8-C9 -41°; C8-C9-O10-H23 173°, 0.181

CN(C)/C=C/C=C/C=C\Oc1ccccc1:

1: C1-N2-C4-C5 150°; C4-C5-C6-C7 -179°; C6-C7-C8-C9 -178°; C8-C9-O10-C11 -150°; C9-O10-C11-C12 -155°, 0.000
2: C1-N2-C4-C5 -147°; C4-C5-C6-C7 25°; C6-C7-C8-C9 180°; C8-C9-O10-C11 -149°; C9-O10-C11-C12 -156°, 0.118
3: C1-N2-C4-C5 147°; C4-C5-C6-C7 -25°; C6-C7-C8-C9 -179°; C8-C9-O10-C11 -150°; C9-O10-C11-C12 -155°, 0.118
4: C1-N2-C4-C5 -146°; C4-C5-C6-C7 29°; C6-C7-C8-C9 -176°; C8-C9-O10-C11 -153°; C9-O10-C11-C12 -154°, 0.120

CN(C)/C=C/C=C\C=C/Oc1ccccc1:

1: C1-N2-C4-C5 9°; C4-C5-C6-C7 -180°; C6-C7-C8-C9 -179°; C8-C9-O10-C11 -151°; C9-O10-C11-C12 28°, 0.000
2: C1-N2-C4-C5 -150°; C4-C5-C6-C7 -179°; C6-C7-C8-C9 -178°; C8-C9-O10-C11 -149°; C9-O10-C11-C12 28°, 0.001
3: C1-N2-C4-C5 150°; C4-C5-C6-C7 -180°; C6-C7-C8-C9 177°; C8-C9-O10-C11 153°; C9-O10-C11-C12 155°, 0.001
4: C1-N2-C4-C5 149°; C4-C5-C6-C7 -179°; C6-C7-C8-C9 47°; C8-C9-O10-C11 153°; C9-O10-C11-C12 157°, 0.131

CN(C)/C=C/C=C/C=C\S:

1: C1-N2-C4-C5 -9°; C4-C5-C6-C7 179°; C6-C7-C8-C9 179°; C8-C9-S10-H23 178°, 0.000
2: C1-N2-C4-C5 9°; C4-C5-C6-C7 -180°; C6-C7-C8-C9 -178°; C8-C9-S10-H23 9°, 0.019
3: C1-N2-C4-C5 -150°; C4-C5-C6-C7 179°; C6-C7-C8-C9 -21°; C8-C9-S10-H23 -168°, 0.114
4: C1-N2-C4-C5 6°; C4-C5-C6-C7 -27°; C6-C7-C8-C9 179°; C8-C9-S10-H23 178°, 0.119
5: C1-N2-C4-C5 -9°; C4-C5-C6-C7 179°; C6-C7-C8-C9 -40°; C8-C9-S10-H23 -10°, 0.136